Reaction thermochemistry (computed, gas phase, 298.15 K, from a machine-learned potential, ±0.6 kcal/mol):

reaction: type; heat of reaction (kcal/mol); ΔG (kcal/mol); log10 K
[N-]=[N+]=NCCCCl -> C=CCN=[N+]=[N-] + Cl: loss of hydrogen chloride; 15.7; 4.8; -3.5
[N-]=[N+]=NCCCCl + C#C -> ClCCCn1ccnn1: addition of acetylene to the azide; -67.1; -54.2; 39.7
[N-]=[N+]=NCCCCl + O -> [N-]=[N+]=NCCCO + Cl: exchange of chlorine for hydroxyl; 6.2; 6.8; -5.0
[N-]=[N+]=NCCCCl + ClCl -> [N-]=[N+]=NC(Cl)CCCl + Cl: chlorination of a saturated carbon; -30.8; -30.0; 22.0
[N-]=[N+]=NCCCCl + C -> CCCl + CCN=[N+]=[N-]: exchange of groups with methane; 2.8; 0.6; -0.4
[N-]=[N+]=NCCCCl + C -> CCCN=[N+]=[N-] + CCl: exchange of groups with methane; 4.9; 3.4; -2.5
[N-]=[N+]=NCCCCl + ClCl -> [N-]=[N+]=NCC(Cl)CCl + Cl: chlorination of a saturated carbon; -28.5; -27.8; 20.4
[N-]=[N+]=NCCCCl + [H][H] -> NCCCCl + N#N: reduction of the azide with hydrogen; -76.1; -77.9; 57.1
CC(C)CC(N)C#N + C -> CCC + CCC(N)C#N: exchange of groups with methane; 3.8; 2.0; -1.4
CC(C)CC(N)C#N + ClCl -> CC(C)C(Cl)C(N)C#N + Cl: chlorination of a saturated carbon; -30.1; -29.0; 21.2
CC(C)CC(N)C#N + C -> CC(C)C + CC(N)C#N: exchange of groups with methane; 2.3; 0.9; -0.7
CC(C)CC(N)C#N + ClCl -> CC(CCl)CC(N)C#N + Cl: chlorination of a saturated carbon; -28.7; -28.0; 20.5
CC(C)CC(N)C#N + O -> CC(C)CC(N)C(N)=O: addition of water to the C≡N bond; -20.0; -8.3; 6.1
CCCCCOC(C)=O + C -> CCCC + CCOC(C)=O: exchange of groups with methane; 2.4; 0.7; -0.5
CCCCCOC(C)=O + ClCl -> CCC(Cl)CCOC(C)=O + Cl: chlorination of a saturated carbon; -32.5; -31.2; 22.8
CCCCCOC(C)=O + ClCl -> CCCC(Cl)COC(C)=O + Cl: chlorination of a saturated carbon; -30.4; -29.6; 21.7
CCCCCOC(C)=O + O -> CC(=O)O + CCCCCO: hydrolysis of the C(=O)-O bond; 4.6; 3.2; -2.4
CCCCCOC(C)=O + C -> CCC + CCCOC(C)=O: exchange of groups with methane; 2.5; 0.9; -0.7